## Conformers of C=CC[C@@H]1C[C@@H]1c1cccs1, calculated (isolated molecules, atoms numbered as in the SMILES, hydrogens last, ±0.4 kJ/mol)

conformer	shape	relative energy (kJ/mol)
1	C1-C2-C3-C4 119°; C2-C3-C4-C5 160°; C5-C6-C7-C8 17°	0.0
2	C1-C2-C3-C4 -122°; C2-C3-C4-C5 -83°; C5-C6-C7-C8 29°	0.5
3	C1-C2-C3-C4 3°; C2-C3-C4-C5 -83°; C5-C6-C7-C8 27°	0.8
4	C1-C2-C3-C4 -4°; C2-C3-C4-C5 163°; C5-C6-C7-C8 31°	1.5
5	C1-C2-C3-C4 -118°; C2-C3-C4-C5 161°; C5-C6-C7-C8 -160°	2.2